Distorted molecules, computed forces (hartree/bohr, ±0.00018) and positions (bohr). Atoms in the order of the SMILES, hydrogens last

**CC(=O)N[C@H]1C=C[C@H]([SiH3])C=C1**

Energy above the relaxed shape: 0.0132 hartree

atom Fx Fy Fz x y z
C1 0.0036 0.0015 0.0012 -6.774 3.153 -2.577
C2 -0.0257 -0.0246 -0.0049 -5.258 1.027 -1.432
O3 -0.0147 -0.0107 -0.0056 -6.056 -1.132 -1.345
N4 0.0516 0.1213 -0.0122 -3.018 1.512 -0.465
C5 0.0029 -0.0279 0.0064 -1.163 -0.211 0.397
C6 -0.0001 0.0003 -0.0005 0.486 -1.111 -1.736
C7 0.0007 -0.0002 -0.0003 3.002 -1.196 -1.613
C8 0.0004 0.0002 -0.0002 4.463 -0.530 0.711
Si9 0.0002 0.0000 0.0001 5.828 -3.520 2.117
C10 -0.0009 0.0002 -0.0003 2.871 0.763 2.649
C11 -0.0016 0.0025 -0.0008 0.352 0.866 2.535
H12 0.0007 -0.0006 0.0003 -8.693 3.054 -1.854
H13 -0.0002 0.0003 -0.0002 -5.982 5.009 -2.183
H14 0.0002 -0.0001 0.0002 -6.850 2.872 -4.613
H15 -0.0212 -0.0550 0.0133 -2.280 3.422 -0.876
H16 0.0050 -0.0069 0.0030 -2.344 -1.769 1.058
H17 -0.0001 -0.0001 -0.0001 -0.491 -1.680 -3.441
H18 -0.0003 0.0002 0.0002 4.069 -1.848 -3.235
H19 -0.0001 -0.0002 0.0001 6.088 0.657 0.219
H20 -0.0001 0.0000 0.0000 3.738 -5.206 2.856
H21 0.0000 0.0000 0.0000 7.444 -4.787 0.226
H22 -0.0001 0.0000 -0.0001 7.371 -2.891 4.358
H23 -0.0002 -0.0002 -0.0001 3.834 1.591 4.256
H24 -0.0001 0.0001 0.0002 -0.707 1.783 4.026

**C[Si](C)(C)[C@@H]1COC(=O)[C@H]1CF**

Energy above the relaxed shape: 0.0714 hartree

atom Fx Fy Fz x y z
C1 0.0413 0.0173 0.0005 -2.203 3.557 -2.456
Si2 -0.0071 0.0133 0.0167 0.241 0.937 -2.159
C3 0.0079 -0.0493 0.0816 -0.977 -1.908 -3.722
C4 -0.0406 0.0220 -0.0563 3.346 1.836 -3.551
C5 -0.0302 -0.0733 -0.0392 0.918 0.260 1.330
C6 0.0364 0.0010 -0.0308 3.371 -1.072 1.817
O7 0.0091 -0.0009 0.0350 3.231 -2.210 4.184
C8 0.0362 0.0918 -0.2220 0.808 -2.486 4.991
O9 -0.0605 -0.0969 0.2057 0.212 -3.386 6.750
C10 0.0407 0.1108 0.0536 -0.956 -1.625 2.713
C11 0.0439 0.0195 -0.0144 -3.411 -0.448 3.686
F12 -0.0040 0.0030 -0.0057 -5.083 0.005 1.766
H13 -0.0073 -0.0167 -0.0063 -1.414 5.372 -1.668
H14 -0.0159 -0.0064 0.0067 -3.927 3.172 -1.510
H15 -0.0046 0.0000 -0.0023 -2.510 3.907 -4.457
H16 -0.0020 0.0023 -0.0676 -1.203 -1.789 -5.605
H17 0.0018 0.0216 -0.0170 0.147 -3.647 -3.140
H18 -0.0074 0.0153 0.0000 -2.751 -2.636 -2.941
H19 0.0129 0.0116 0.0146 4.064 3.570 -2.847
H20 0.0223 -0.0188 0.0053 4.652 0.350 -3.642
H21 0.0038 -0.0112 0.0309 2.971 2.363 -5.657
H22 0.0012 0.0581 0.0329 0.839 1.851 2.383
H23 -0.0085 0.0184 -0.0009 3.845 -2.691 0.530
H24 -0.0149 -0.0144 0.0055 5.020 0.271 1.728
H25 -0.0196 -0.0782 -0.0530 -1.310 -3.163 1.737
H26 -0.0007 -0.0047 -0.0103 -3.095 1.280 4.815
H27 -0.0338 -0.0353 0.0365 -4.081 -1.826 4.848